Bond lengths and angles, computed (gas phase, atoms numbered as in the SMILES, hydrogens last)

CC(=O)c1cc(O)c2ccncc2c1C(N)=O:

bond,length (Å)
C1-C2,1.504
C2=O3,1.215
C2-C4,1.507
C4:C5,1.419
C5:C6,1.365
C6-O7,1.358
C6:C8,1.420
C8:C9,1.410
C9:C10,1.370
C10:N11,1.358
N11:C12,1.313
C12:C13,1.421
C13:C14,1.426
C14-C15,1.505
C15-N16,1.359
C15=O17,1.214
C14:C4,1.380
C13:C8,1.410
C1-H18,1.085
C1-H19,1.088
C1-H20,1.090
C5-H21,1.082
O7-H22,0.960
C9-H23,1.079
C10-H24,1.081
C12-H25,1.084
N16-H26,1.002
N16-H27,1.005

angle,value (degrees)
C1-C2-O3,120.8
C1-C2-C4,120.6
O3-C2-C4,118.6
C2-C4-C5,114.8
C2-C4-C14,125.3
C5-C4-C14,119.9
C4-C5-C6,121.3
C5-C6-O7,123.6
C5-C6-C8,120.3
O7-C6-C8,116.1
C6-C8-C9,123.0
C6-C8-C13,118.6
C9-C8-C13,118.4
C8-C9-C10,118.8

CC(=O)c1cc(O)nnc1[C@H](Oc1cn[nH]c1C#N)[Si](C)(C)C:

bond,length (Å)
C1-C2,1.499
C2=O3,1.210
C2-C4,1.506
C4:C5,1.371
C5:C6,1.400
C6-O7,1.342
C6:N8,1.317
N8:N9,1.337
N9:C10,1.324
C10-C11,1.502
C11-O12,1.443
O12-C13,1.347
C13:C14,1.410
C14:N15,1.335
N15:N16,1.327
N16:C17,1.363
C17-C18,1.413
C18#N19,1.159
C11-Si20,1.935
Si20-C21,1.867
Si20-C22,1.858
Si20-C23,1.861
C10:C4,1.413
C17:C13,1.386
C1-H24,1.090
C1-H25,1.086
C1-H26,1.091
C5-H27,1.081
O7-H28,0.965
C11-H29,1.094
C14-H30,1.076
N16-H31,1.004
C21-H32,1.091
C21-H33,1.091
C21-H34,1.091
C22-H35,1.092
C22-H36,1.088
C22-H37,1.090
C23-H38,1.091
C23-H39,1.089
C23-H40,1.091

angle,value (degrees)
C1-C2-O3,123.5
C1-C2-C4,117.3
O3-C2-C4,119.1
C2-C4-C5,120.3
C2-C4-C10,122.2
C5-C4-C10,117.4
C4-C5-C6,116.7
C5-C6-O7,118.6
C5-C6-N8,123.9
O7-C6-N8,117.5
C6-N8-N9,119.3
N8-N9-C10,120.4
N9-C10-C11,115.1
N9-C10-C4,122.2

CC(=O)c1cc(OC(=O)c2cncc3c([N+](=O)[O-])cnnc23)on1:

bond,length (Å)
C1-C2,1.500
C2=O3,1.211
C2-C4,1.491
C4:C5,1.421
C5:C6,1.354
C6-O7,1.348
O7-C8,1.362
C8=O9,1.195
C8-C10,1.488
C10:C11,1.370
C11:N12,1.359
N12:C13,1.309
C13:C14,1.428
C14:C15,1.405
C15-N16,1.468
N16=O17,1.222
N16-O18,1.219
C15:C19,1.367
C19:N20,1.358
N20:N21,1.297
N21:C22,1.365
C6:O23,1.338
O23:N24,1.389
N24:C4,1.312
C22:C10,1.419
C22:C14,1.411
C1-H25,1.089
C1-H26,1.085
C1-H27,1.089
C5-H28,1.070
C11-H29,1.081
C13-H30,1.079
C19-H31,1.079

angle,value (degrees)
C1-C2-O3,123.6
C1-C2-C4,117.5
O3-C2-C4,118.9
C2-C4-C5,126.9
C2-C4-N24,120.3
C5-C4-N24,112.8
C4-C5-C6,101.6
C5-C6-O7,137.0
C5-C6-O23,112.1
O7-C6-O23,110.9
C6-O7-C8,119.1
O7-C8-O9,124.7
O7-C8-C10,110.6
O9-C8-C10,124.6

CC(=O)c1cc(OC(F)(F)F)ccc1C(=O)N/C=N\O:

bond,length (Å)
C1-C2,1.508
C2=O3,1.211
C2-C4,1.510
C4:C5,1.394
C5:C6,1.387
C6-O7,1.384
O7-C8,1.352
C8-F9,1.329
C8-F10,1.317
C8-F11,1.332
C6:C12,1.388
C12:C13,1.384
C13:C14,1.396
C14-C15,1.490
C15=O16,1.214
C15-N17,1.376
N17-C18,1.379
C18=N19,1.277
N19-O20,1.412
C14:C4,1.398
C1-H21,1.088
C1-H22,1.087
C1-H23,1.087
C5-H24,1.078
C12-H25,1.080
C13-H26,1.082
N17-H27,1.006
C18-H28,1.077
O20-H29,0.959

angle,value (degrees)
C1-C2-O3,121.0
C1-C2-C4,120.1
O3-C2-C4,118.6
C2-C4-C5,115.1
C2-C4-C14,124.8
C5-C4-C14,120.1
C4-C5-C6,119.5
C5-C6-O7,124.9
C5-C6-C12,121.1
O7-C6-C12,113.9
C6-O7-C8,120.4
O7-C8-F9,112.4
O7-C8-F10,107.1
O7-C8-F11,112.4

CC(=O)c1cc(OC(N)=O)ccc1B(O)OC(F)F:

bond,length (Å)
C1-C2,1.499
C2=O3,1.221
C2-C4,1.486
C4:C5,1.392
C5:C6,1.386
C6-O7,1.386
O7-C8,1.368
C8-N9,1.354
C8=O10,1.202
C6:C11,1.386
C11:C12,1.393
C12:C13,1.393
C13-B14,1.578
B14-O15,1.364
B14-O16,1.380
O16-C17,1.358
C17-F18,1.351
C17-F19,1.344
C13:C4,1.401
C1-H20,1.085
C1-H21,1.090
C1-H22,1.090
C5-H23,1.078
N9-H24,1.001
N9-H25,1.002
C11-H26,1.080
C12-H27,1.082
O15-H28,0.957
C17-H29,1.086

angle,value (degrees)
C1-C2-O3,121.6
C1-C2-C4,120.3
O3-C2-C4,118.1
C2-C4-C5,122.5
C2-C4-C13,115.5
C5-C4-C13,122.0
C4-C5-C6,118.4
C5-C6-O7,122.1
C5-C6-C11,121.2
O7-C6-C11,116.7
C6-O7-C8,118.1
O7-C8-N9,108.8
O7-C8-O10,125.1
N9-C8-O10,126.0